Computed bond lengths and angles (gas phase, atoms numbered as in the SMILES, hydrogens last)

**CO[C@@]1(/N=C/c2cocn2)C[C@H](CCO)[C@H]1B(O)O**

bond: length (Å)
C1-O2: 1.425
O2-C3: 1.418
C3-N4: 1.448
N4=C5: 1.273
C5-C6: 1.456
C6:C7: 1.356
C7:O8: 1.361
O8:C9: 1.353
C9:N10: 1.287
C3-C11: 1.539
C11-C12: 1.549
C12-C13: 1.519
C13-C14: 1.518
C14-O15: 1.421
C12-C16: 1.572
C16-B17: 1.576
B17-O18: 1.364
B17-O19: 1.363
C16-C3: 1.554
N10:C6: 1.394

angle: value (degrees)
C1-O2-C3: 113.5
O2-C3-N4: 114.6
O2-C3-C11: 112.5
O2-C3-C16: 117.0
N4-C3-C11: 109.4
N4-C3-C16: 111.0
C11-C3-C16: 89.8
C3-N4-C5: 118.4
N4-C5-C6: 120.6
C5-C6-C7: 129.9
C5-C6-N10: 121.4
C7-C6-N10: 108.7
C6-C7-O8: 108.1
C7-O8-C9: 104.3

**N#CCc1cc(-c2cccs2)on1**

bond: length (Å)
N1#C2: 1.155
C2-C3: 1.463
C3-C4: 1.498
C4:C5: 1.416
C5:C6: 1.361
C6-C7: 1.444
C7:C8: 1.372
C8:C9: 1.417
C9:C10: 1.367
C10:S11: 1.709
C6:O12: 1.347
O12:N13: 1.391
N13:C4: 1.308
S11:C7: 1.719

angle: value (degrees)
N1-C2-C3: 178.4
C2-C3-C4: 111.8
C3-C4-C5: 128.9
C3-C4-N13: 118.8
C5-C4-N13: 112.3
C4-C5-C6: 103.4
C5-C6-C7: 133.5
C5-C6-O12: 109.8
C7-C6-O12: 116.6
C6-C7-C8: 127.5
C6-C7-S11: 121.1
C8-C7-S11: 111.5
C7-C8-C9: 112.4
C8-C9-C10: 112.5

**C=C(C)C1=CCC[C@@H]1C=O**

bond: length (Å)
C1=C2: 1.342
C2-C3: 1.501
C2-C4: 1.462
C4=C5: 1.344
C5-C6: 1.501
C6-C7: 1.539
C7-C8: 1.545
C8-C9: 1.508
C9=O10: 1.206
C8-C4: 1.518

angle: value (degrees)
C1-C2-C3: 121.4
C1-C2-C4: 121.2
C3-C2-C4: 117.4
C2-C4-C5: 126.4
C2-C4-C8: 122.9
C5-C4-C8: 110.7
C4-C5-C6: 112.8
C5-C6-C7: 102.9
C6-C7-C8: 105.9
C7-C8-C9: 110.5
C7-C8-C4: 103.0
C9-C8-C4: 109.7
C8-C9-O10: 124.9

**COC/C=C/C=C/C=C/N(C)C**

bond: length (Å)
C1-O2: 1.410
O2-C3: 1.419
C3-C4: 1.494
C4=C5: 1.342
C5-C6: 1.446
C6=C7: 1.349
C7-C8: 1.442
C8=C9: 1.351
C9-N10: 1.377
N10-C11: 1.444
N10-C12: 1.449

angle: value (degrees)
C1-O2-C3: 112.1
O2-C3-C4: 112.9
C3-C4-C5: 123.7
C4-C5-C6: 124.5
C5-C6-C7: 123.6
C6-C7-C8: 124.7
C7-C8-C9: 121.6
C8-C9-N10: 127.3
C9-N10-C11: 117.2
C9-N10-C12: 115.7
C11-N10-C12: 114.4

**Cc1ccccc1[C@@H](N)OC(=O)C1C[C@@H]2CCCC[C@H]2C1**

bond: length (Å)
C1-C2: 1.502
C2:C3: 1.394
C3:C4: 1.390
C4:C5: 1.389
C5:C6: 1.389
C6:C7: 1.393
C7-C8: 1.507
C8-N9: 1.423
C8-O10: 1.465
O10-C11: 1.346
C11=O12: 1.207
C11-C13: 1.505
C13-C14: 1.558
C14-C15: 1.523
C15-C16: 1.517
C16-C17: 1.530
C17-C18: 1.529
C18-C19: 1.530
C19-C20: 1.516
C20-C21: 1.525
C7:C2: 1.399
C21-C13: 1.545
C20-C15: 1.525

angle: value (degrees)
C1-C2-C3: 120.3
C1-C2-C7: 121.4
C3-C2-C7: 118.3
C2-C3-C4: 121.5
C3-C4-C5: 119.8
C4-C5-C6: 119.4
C5-C6-C7: 120.8
C6-C7-C8: 118.8
C6-C7-C2: 120.3
C8-C7-C2: 120.9
C7-C8-N9: 110.7
C7-C8-O10: 109.2
N9-C8-O10: 109.7
C8-O10-C11: 115.1

**Cc1ccccc1[C@@H](N)OC(=O)C1C[C@H]2CCCC[C@@H]2C1**

bond: length (Å)
C1-C2: 1.503
C2:C3: 1.393
C3:C4: 1.391
C4:C5: 1.387
C5:C6: 1.391
C6:C7: 1.392
C7-C8: 1.507
C8-N9: 1.426
C8-O10: 1.459
O10-C11: 1.344
C11=O12: 1.208
C11-C13: 1.505
C13-C14: 1.557
C14-C15: 1.522
C15-C16: 1.517
C16-C17: 1.530
C17-C18: 1.529
C18-C19: 1.530
C19-C20: 1.517
C20-C21: 1.526
C7:C2: 1.404
C21-C13: 1.545
C20-C15: 1.525

angle: value (degrees)
C1-C2-C3: 120.1
C1-C2-C7: 121.5
C3-C2-C7: 118.5
C2-C3-C4: 121.4
C3-C4-C5: 119.7
C4-C5-C6: 119.7
C5-C6-C7: 120.7
C6-C7-C8: 121.0
C6-C7-C2: 120.1
C8-C7-C2: 118.9
C7-C8-N9: 110.9
C7-C8-O10: 107.0
N9-C8-O10: 113.4
C8-O10-C11: 115.1